Geometry (calculated, isolated molecules, Å, at the energy minimum):

**CC(=O)/C(=N\O)c1nc(C(N)=O)no1, C6H6N4O4**

Rotational constants (GHz): 1.494, 0.383, 0.325

20
CC(=O)/C(=N\O)c1nc(C(N)=O)no1
H 0.4433 1.8841 -1.8734
C 0.5532 -1.9045 0.1624
O -1.0747 3.2929 1.5401
O 0.1435 -0.6437 1.8218
H -0.8953 2.9243 -2.4292
N -0.5802 2.0136 1.7353
C 0.9903 -3.0889 -0.6487
O 0.9701 -3.0621 -1.8577
C -0.3486 2.5670 -1.5625
C -0.6690 1.3293 0.6579
O -2.4411 1.6238 -0.8577
H -0.9662 3.6988 2.4042
N 0.6197 -1.8993 1.4663
H 1.7175 -4.9628 -0.3698
H 1.3988 -4.0877 1.1027
N 1.3935 -4.1388 0.1008
C -1.2755 1.8386 -0.6428
H 0.1122 3.3984 -1.0293
C -0.1579 -0.0334 0.6686
N 0.0662 -0.7495 -0.3889

**CC(=O)/C(=N/OC#N)c1nsnc1SCCl, C7H5ClN4O2S2**

Rotational constants (GHz): 0.426, 0.295, 0.275

21
CC(=O)/C(=N/OC#N)c1nsnc1SCCl
N 0.7436 3.7861 -2.9033
N -2.3350 0.1634 -0.7887
H 0.0730 -3.9883 -1.0126
O -0.2259 1.8981 -1.6595
C -0.3394 0.9529 0.3555
H 1.7718 -3.9957 -0.4582
C -0.8635 -1.5090 -0.2085
H 0.3481 2.9547 2.2589
C 0.0205 0.8935 1.8230
S 0.6042 -2.1897 0.4697
C 0.8499 1.9985 2.3976
C 0.3046 2.9113 -2.2833
H 1.8019 2.0596 1.8728
N 0.1393 1.9556 -0.2773
C -1.1799 -0.1180 -0.2118
C 0.9518 -3.3839 -0.8199
H 1.0087 1.8015 3.4522
O -0.3810 -0.0539 2.4599
N -1.7839 -2.2479 -0.8000
S -2.9560 -1.2429 -1.3044
Cl 1.4472 -2.6459 -2.3620

**CC(=O)/C(=N/O/C=N/O)c1csc(C[C@@](O)(Br)B(O)O)c1C, C11H14BBrN2O6S**

Rotational constants (GHz): 0.325, 0.137, 0.108

36
CC(=O)/C(=N/O/C=N/O)c1csc(C[C@@](O)(Br)B(O)O)c1C
H 2.8070 1.7123 -3.6979
O -0.5930 2.2205 -2.4648
O -1.0580 -0.0996 -2.4930
H 2.1007 1.9121 2.0522
H 1.0327 -2.6267 -0.6143
O -4.6586 -0.0667 -0.5514
H -0.9400 -1.5500 4.5356
C -0.4421 -0.6203 4.8042
C 1.9209 1.2184 1.2489
C 0.5750 -0.2476 3.7626
C 0.3561 -1.8722 -0.2137
C 1.0878 -0.5824 0.0141
H 0.0632 -0.7207 5.7592
C 0.1167 -0.1182 2.3321
H 1.5949 -1.3571 -2.4914
H -0.0455 -2.2559 0.7223
H 3.0690 -0.4141 -2.6935
H -1.8710 0.1307 -2.0169
C 1.0661 0.1489 1.2459
H 0.1327 2.8241 -2.6468
O 1.9361 1.8566 -3.3149
C 1.9103 0.0118 -0.9091
S 2.6877 1.4061 -0.2587
H -1.2110 0.1480 4.8643
O -1.5098 0.0517 0.8461
B -0.2253 0.9384 -2.7043
O 1.7358 -0.0303 4.0278
N -1.1602 -0.1970 2.1773
N -3.2620 0.0482 -0.5223
H -3.4595 -0.2294 1.5464
Br 1.1158 -0.1497 -5.0455
C 2.0310 -0.3702 -2.3536
C -2.8454 -0.0614 0.6710
C 1.2651 0.6344 -3.2195
H -4.8593 0.0517 -1.4822
H -0.4639 -1.7444 -0.9165

**CC(=O)/C(=N/O/C=N\O)c1csc(C[C@@](O)(Br)B(O)O)c1C, C11H14BBrN2O6S**

Rotational constants (GHz): 0.342, 0.146, 0.116

36
CC(=O)/C(=N/O/C=N\O)c1csc(C[C@@](O)(Br)B(O)O)c1C
C -0.4230 -3.4259 -1.5683
O 2.2668 1.7558 1.3301
O -0.4876 3.1744 3.3516
H -1.6911 1.3192 2.4586
Br 1.5867 1.5996 4.3689
C -0.1342 -1.9753 -1.2459
H -2.1044 -0.2091 -0.8753
S 0.8513 -1.3741 2.5468
O 1.5443 2.3578 -1.9738
C 0.2149 2.0562 2.9404
H -0.0031 0.3664 -3.9906
B 1.0066 2.1987 1.5406
C -0.7867 0.8964 2.8977
H 0.7399 2.7009 -0.3114
H -0.0450 -3.4630 -3.6746
H -1.4271 1.3133 -0.2923
C -0.6942 -0.4399 0.7204
O 0.3904 0.0698 -1.9699
H -1.0255 0.5777 3.9113
N -0.0205 -1.2363 -2.2919
C -0.3256 -0.2292 2.0265
C -0.8163 -3.7778 -2.9751
H 2.0153 3.1532 -2.2349
C 0.0210 -1.5414 0.1452
H -0.9671 -4.8507 -3.0320
H 0.0434 3.9607 3.2036
C -1.7717 0.3270 0.0116
N 0.9792 1.9466 -3.1982
C 0.8621 -2.1539 1.0354
H 2.6515 1.3742 2.1254
O 0.3044 2.7939 0.5501
H -2.6371 0.4598 0.6597
H -1.7306 -3.2532 -3.2493
O -0.3149 -4.2542 -0.6933
H 1.4824 -3.0160 0.8630
C 0.4455 0.7983 -3.1099

**CC(=O)/C(=N\O/C=N\O)c1csc(C[C@@](O)(Br)B(O)O)c1C, C11H14BBrN2O6S**

Rotational constants (GHz): 0.560, 0.081, 0.076

36
CC(=O)/C(=N\O/C=N\O)c1csc(C[C@@](O)(Br)B(O)O)c1C
Br 4.3647 -3.7312 1.1810
H -2.8818 4.4446 0.4240
C -0.2533 0.6919 0.5629
H 2.2541 -2.9498 -0.6670
B 1.9142 -3.3900 2.5630
H -2.7068 1.6614 -3.0710
C -0.3761 0.7761 1.9247
H 1.8823 -3.3016 4.4952
C 1.6258 -0.4932 1.2351
O 2.3264 -2.8882 3.7518
H -1.1645 1.2624 2.4735
O 0.9649 -4.3487 2.4865
O 1.8278 -3.2264 0.1502
C 2.8826 -1.3097 1.2354
N -4.1111 4.6552 -1.1848
H 2.3564 -0.4941 -1.3621
C -1.6271 0.5636 -1.6114
C -3.2458 4.0276 -0.5011
H 0.7583 -4.5640 1.5725
H -1.0295 2.1579 -2.9321
C 1.2922 -0.2820 -1.2731
O -4.4370 3.9449 -2.3522
O -1.8545 -0.6198 -1.5103
O -2.7453 2.8282 -0.8791
C -1.2230 1.3104 -0.3491
H 3.4835 -1.0696 0.3558
C -1.6924 1.2949 -2.9220
H 1.0906 0.5980 -1.8851
H -1.4381 0.5988 -3.7172
C 2.5825 -2.8063 1.2381
N -1.7470 2.4191 0.0319
C 0.9055 -0.0478 0.1560
H 0.7339 -1.1165 -1.6987
H -5.0925 4.5184 -2.7542
S 0.8894 -0.0292 2.7226
H 3.4908 -1.0852 2.1102

**CC(=O)/C(=N\c1ccccc1)c1cccc2cc(F)c(NN)cc12, C19H16FN3O**

Rotational constants (GHz): 0.368, 0.161, 0.119

40
CC(=O)/C(=N\c1ccccc1)c1cccc2cc(F)c(NN)cc12
C 3.7188 -2.2566 0.9189
C -3.4018 -0.8242 0.4837
H 2.4427 -4.0684 2.3787
C 1.7853 -3.2919 2.0104
H -1.7430 2.4660 1.0755
N -0.6542 0.5256 -0.4339
C -2.9822 3.4215 -0.4032
H 1.4771 0.5823 -0.4649
C -1.6091 1.4851 -0.8289
N 4.0876 0.8013 -1.0599
C -0.3767 -2.2763 1.8330
H -1.4225 -2.2973 2.1057
C -2.0156 1.5013 -2.1655
C 4.2390 -1.2575 0.1671
H 2.5888 1.1233 -2.3368
H -3.2484 2.4483 -3.6348
C 0.4503 -3.2992 2.3202
H 0.0309 -4.0797 2.9378
C -0.8849 -0.2706 0.5444
H -3.3428 4.1752 0.2825
H -3.2002 -1.8681 0.2368
H -1.6171 0.7583 -2.8424
C -3.4132 3.4172 -1.7241
C -2.2395 -0.2623 1.2525
H 4.3623 -3.0414 1.2904
N 3.3403 1.6479 -1.8977
H -3.5224 -0.2849 -0.4558
H -4.1120 4.1647 -2.0707
C -2.9260 2.4527 -2.6031
H 2.9120 2.3640 -1.3257
C 2.1013 -0.2027 -0.0783
C 1.5023 -1.2247 0.7005
H -4.3056 -0.7459 1.0805
O -2.3362 0.1802 2.3744
F 5.5524 -1.2400 -0.1311
C -2.0849 2.4596 0.0501
C 2.3303 -2.2634 1.2127
C 3.4522 -0.1990 -0.3477
H 4.9618 0.5357 -1.4787
C 0.1030 -1.2562 1.0274